Enthalpies of isomers (calculated, gas phase, 298.15 K)

C5H6N2O3 (±1.9 kJ/mol)

isomer: ΔH relative to the lowest isomer listed (kJ/mol)
CC(=O)Oc1cc(O)n[nH]1: 0
CC(=O)Oc1cc(O)[nH]n1: 12
CC(=O)Nc1cc(O)no1: 54
COc1cc(C(N)=O)no1: 89
COC(=O)c1cc(N)no1: 90

C7H11NO2 (±0.8 kJ/mol)

N[C@@H]1CCC(=O)[C@@H](C=O)C1: 0
N[C@@H]1CCC(=O)[C@H](C=O)C1: 4

C6H9NO2 (±1.7 kJ/mol)

O=C(O)N1C[C@@H]1C1CC1: 0
CC(=O)N1C[C@@H]1[C@@H]1CO1: 85
N#C[C@@H]1CCC[C@H]1OO: 146
C=C[C@@H]1C[N@@]1OC(C)=O: 150

C16H28S3 (±1.2 kJ/mol)

CC(C)(C)[C@@]12CC[C@@H]3SCCC[C@]31CCCSCS2: 0
CC(C)(C)[C@@]12CC[C@@H]3SCCC[C@@]31CCCSCS2: 7
CC(C)(C)[C@@]12CC[C@H]3SCCC[C@]31CCCSCS2: 13
CC(C)(C)[C@@]12CC[C@H]3SCCC[C@@]31CCCSCS2: 99

C12H14ClNO (±3 kJ/mol)

N#Cc1ccc(CC[C@@H](Cl)CCO)cc1: 0
C=C(C)CN(C=O)Cc1ccc(Cl)cc1: 20
COc1ccc([C@@H](Cl)CCCC#N)cc1: 34
C=CCCN(C=O)Cc1ccc(Cl)cc1: 38
O=CN(Cc1ccc(Cl)cc1)CC1CC1: 60
N=C(Cc1ccc(Cl)cc1)OCC1CC1: 91

C7H12O2Si (±0.8 kJ/mol)

C=C/C=C(\COC)C(=O)[SiH3]: 0
C=C/C=C(/COC)C(=O)[SiH3]: 6

C10H13NO (±0.9 kJ/mol)

C#CC/C=N/C(=O)CC1CCC1: 0
C#CC/C=N\C(=O)CC1CCC1: 4

C16H20BFN2O3S (±1.4 kJ/mol)

CSc1ccc(B(O)O)c(/C(F)=N/[C@@H](C)C(C)(C)c2ccon2)c1: 0
CSc1ccc(B(O)O)c(/C(F)=N\[C@@H](C)C(C)(C)c2ccon2)c1: 19